# Electron affinities of radicals, calculated (gas phase, 298.15 K, from a machine-learned potential, ±0.5 kcal/mol)

radical	anion	electron affinity (kcal/mol)
CCC(C)O[O]	CCC(C)O[O-]	28.7
[CH2]C(=O)OCN=CCN	[CH2-]C(=O)OCN=CCN	49.1
CC(=O)OCN=CC[NH]	CC(=O)OCN=CC[NH-]	29.5
CN=C([CH]C(=O)O)OC	CN=C([CH-]C(=O)O)OC	57.6
CN=C(CC([O])=O)OC	CN=C(CC(=O)[O-])OC	85.7
N#C[C]1CCC(N)C1	N#C[C-]1CCC(N)C1	28.3
N#CC1CCC([NH])C1	N#CC1CCC([NH-])C1	33.0
N#C[CH]NC(=O)CN	N#C[CH-]NC(=O)CN	39.1
N#CC[N]C(=O)CN	N#CC[N-]C(=O)CN	81.9
N#CCNC(=O)[CH]N	N#CCNC(=O)[CH-]N	35.3
[NH]CC1CCCC(O)N1	[NH-]CC1CCCC(O)N1	25.4
NCC1CCCC([O])N1	NCC1CCCC([O-])N1	53.1
NCC1CCCC(O)[N]1	NCC1CCCC(O)[N-]1	33.3
[NH]C(=O)C1C=N1	[NH-]C(=O)C1C=N1	68.2
CC(C)CC=C[CH]C=O	CC(C)CC=C[CH-]C=O	42.9
C=C[C](C=O)OC	C=C[C-](C=O)OC	40.1